# Isomers of C15H15N3O2, computed (isolated molecules, 298.15 K, ±1.3 kJ/mol)

isomer: enthalpy above the lowest of these (kJ/mol)
CN(CC(=O)c1cccnc1)c1ccc(/C=N/O)cc1: 0
CN(CC(=O)c1cccnc1)c1ccc(/C=N\O)cc1: 7